Computed torsional energies of S/C=C/c1ccncc1 (gas phase, the rest relaxed at each angle, atoms numbered as in the SMILES, hydrogens last, from a machine-learned potential, ±0.1 kcal/mol)

| C2-C3-C4-C5 angle (degrees) | relative energy (kcal/mol) |
| --- | --- |
| -120 | 2.1 |
| -60 | 2.2 |
| 0 | 0.0 |
| 60 | 2.2 |
| 120 | 2.1 |
| 180 | 0.0 |